Distorted molecules, calculated positions (Å), relaxed positions (Å), forces (eV/Å, ±0.009) and work on the way back, half of force times distance (eV). Atoms in the order of the SMILES, hydrogens last

## C=C/C=C(/CC(=O)O)C(=O)C(F)(F)F

atom,x (Å),y (Å),z (Å),x0 (Å),y0 (Å),z0 (Å),Fx (eV/Å),Fy (eV/Å),Fz (eV/Å),work (eV)
C1,-0.21,-1.07,-3.62,-0.21,-1.07,-3.62,0.01,-0.01,0.01,0.00
C2,0.04,-0.28,-2.57,0.04,-0.28,-2.57,-0.01,-0.02,0.00,0.00
C3,-0.32,-0.69,-1.23,-0.32,-0.69,-1.23,0.00,0.03,0.00,0.00
C4,-0.14,-0.03,-0.06,-0.14,-0.03,-0.06,0.00,-0.03,-0.01,0.00
C5,-0.63,-0.63,1.22,-0.63,-0.63,1.22,0.01,0.00,0.01,0.00
C6,0.51,-0.98,2.15,0.51,-0.98,2.15,-0.10,0.06,-0.17,0.00
O7,1.68,-0.80,1.92,1.68,-0.80,1.92,-0.04,-0.03,0.06,0.00
O8,0.06,-1.54,3.29,0.06,-1.54,3.29,-3.83,0.99,-2.77,0.00
C9,0.53,1.29,-0.04,0.53,1.29,-0.04,-0.05,0.00,0.03,0.00
O10,1.36,1.67,-0.83,1.36,1.67,-0.83,0.04,0.02,-0.03,0.00
C11,0.05,2.30,1.04,0.05,2.30,1.04,0.00,-0.01,0.01,0.00
F12,0.58,3.49,0.84,0.58,3.49,0.84,0.00,0.00,0.00,0.00
F13,-1.28,2.42,0.99,-1.28,2.42,0.99,0.01,0.00,0.00,0.00
F14,0.37,1.90,2.27,0.37,1.90,2.27,0.00,0.01,-0.01,0.00
H15,-0.68,-2.04,-3.50,-0.68,-2.04,-3.50,-0.01,0.00,0.00,0.00
H16,0.05,-0.77,-4.62,0.05,-0.77,-4.62,0.00,0.01,-0.01,0.00
H17,0.53,0.67,-2.70,0.53,0.67,-2.70,0.01,0.02,0.00,0.00
H18,-0.83,-1.65,-1.17,-0.83,-1.65,-1.17,0.00,-0.01,0.00,0.00
H19,-1.19,-1.54,1.02,-1.19,-1.54,1.02,0.01,0.01,0.01,0.00
H20,-1.30,0.03,1.77,-1.30,0.03,1.77,0.01,-0.01,0.00,0.00
H21,0.78,-1.72,3.78,0.84,-1.73,3.83,3.94,-1.03,2.88,0.20

Sum of the work: 0.20 eV. Energy above the relaxed shape: 0.17 eV

## COc1ccc(/C=C/[C@@H]2CO2)cc1

atom,x (Å),y (Å),z (Å),x0 (Å),y0 (Å),z0 (Å),Fx (eV/Å),Fy (eV/Å),Fz (eV/Å),work (eV)
C1,1.96,0.71,4.29,1.96,0.71,4.29,0.00,0.02,-0.01,0.00
O2,1.87,1.64,3.22,1.87,1.64,3.22,0.01,0.00,0.01,0.00
C3,1.30,1.20,2.07,1.30,1.20,2.07,-0.02,-0.02,-0.01,0.00
C4,1.21,2.14,1.04,1.21,2.14,1.04,0.00,-0.02,0.01,0.00
C5,0.64,1.78,-0.17,0.64,1.78,-0.17,0.00,0.00,0.00,0.00
C6,0.14,0.49,-0.39,0.14,0.49,-0.39,0.00,-0.02,0.00,0.00
C7,-0.46,0.17,-1.69,-0.46,0.17,-1.69,0.00,0.02,0.00,0.00
C8,-1.06,-0.97,-2.04,-1.06,-0.97,-2.04,-0.02,-0.05,0.04,0.00
C9,-1.64,-1.17,-3.38,-1.64,-1.17,-3.38,-0.38,-2.71,2.41,0.00
C10,-2.76,-2.09,-3.60,-2.76,-2.09,-3.60,0.01,-0.05,0.01,0.00
O11,-1.43,-2.46,-3.97,-1.43,-2.46,-3.97,-0.04,-0.07,-0.03,0.00
C12,0.24,-0.43,0.65,0.24,-0.43,0.65,-0.01,-0.01,-0.02,0.00
C13,0.81,-0.09,1.87,0.81,-0.09,1.87,0.01,0.02,0.01,0.00
H14,2.56,-0.16,4.01,2.56,-0.16,4.01,0.00,-0.01,0.00,0.00
H15,2.43,1.24,5.11,2.43,1.24,5.11,0.00,0.00,0.00,0.00
H16,0.96,0.38,4.60,0.96,0.38,4.60,0.01,0.00,0.00,0.00
H17,1.59,3.13,1.21,1.59,3.13,1.21,0.00,0.02,0.00,0.00
H18,0.58,2.51,-0.96,0.58,2.51,-0.96,0.00,0.00,0.00,0.00
H19,-0.41,0.96,-2.43,-0.41,0.96,-2.43,0.00,0.00,0.01,0.00
H20,-1.15,-1.80,-1.36,-1.15,-1.80,-1.36,0.00,-0.01,0.02,0.00
H21,-1.53,-0.41,-4.02,-1.53,-0.35,-4.07,0.41,2.87,-2.46,0.15
H22,-3.16,-2.64,-2.75,-3.16,-2.64,-2.75,0.01,0.00,0.00,0.00
H23,-3.44,-1.92,-4.42,-3.44,-1.92,-4.42,0.01,-0.01,0.01,0.00
H24,-0.12,-1.44,0.52,-0.12,-1.44,0.52,0.00,0.01,0.00,0.00
H25,0.88,-0.83,2.65,0.88,-0.83,2.65,-0.01,0.00,-0.01,0.00

Sum of the work: 0.15 eV. Energy above the relaxed shape: 0.15 eV

## O=C(/C=C\O)CO

atom,x (Å),y (Å),z (Å),x0 (Å),y0 (Å),z0 (Å),Fx (eV/Å),Fy (eV/Å),Fz (eV/Å),work (eV)
O1,-0.39,1.29,-0.52,-0.37,1.24,-0.56,0.56,-0.74,0.41,0.02
C2,-0.23,0.16,0.07,-0.28,0.17,0.06,-7.24,5.55,-0.23,0.21
C3,0.76,-0.62,-0.14,0.85,-0.71,-0.07,7.39,-7.24,1.15,0.70
C4,1.95,-0.30,-0.84,1.88,-0.39,-0.88,-0.07,-0.34,-1.22,0.04
O5,2.03,0.83,-1.62,1.95,0.72,-1.61,-2.37,-1.19,2.24,0.17
C6,-1.44,-0.25,0.95,-1.41,-0.22,0.98,2.41,-2.65,2.99,0.04
O7,-2.45,0.62,1.09,-2.43,0.74,0.98,0.07,4.93,-4.10,0.52
H8,0.74,-1.67,0.56,0.88,-1.63,0.49,0.36,2.93,-2.23,0.16
H9,2.87,-1.07,-0.93,2.75,-1.03,-0.99,-2.27,2.19,0.25,0.17
H10,1.07,1.30,-1.44,1.12,1.22,-1.43,2.08,-1.01,-0.21,0.09
H11,-1.77,-1.31,0.72,-1.80,-1.19,0.66,0.30,1.05,-0.34,0.07
H12,-1.01,-0.36,2.04,-1.00,-0.35,1.98,-0.09,-0.11,-1.69,0.05
H13,-2.16,1.46,0.34,-2.14,1.43,0.38,-1.14,-3.35,2.99,0.10

Sum of the work: 2.34 eV. Energy above the relaxed shape: 2.49 eV

## COc1ccc(/C=C\CCN)cc1

atom,x (Å),y (Å),z (Å),x0 (Å),y0 (Å),z0 (Å),Fx (eV/Å),Fy (eV/Å),Fz (eV/Å),work (eV)
C1,1.71,-1.42,-4.00,1.71,-1.42,-4.00,0.00,-0.03,0.01,0.00
O2,0.60,-0.56,-3.96,0.60,-0.56,-3.96,-0.01,0.00,0.00,0.00
C3,0.21,-0.11,-2.74,0.21,-0.11,-2.74,0.00,0.01,0.04,0.00
C4,-0.90,0.74,-2.72,-0.90,0.74,-2.72,-0.01,0.00,-0.04,0.00
C5,-1.36,1.24,-1.52,-1.36,1.24,-1.52,0.02,0.00,-0.01,0.00
C6,-0.75,0.91,-0.30,-0.75,0.91,-0.30,-0.03,0.01,0.03,0.00
C7,-1.31,1.48,0.94,-1.31,1.48,0.94,0.01,0.02,-0.02,0.00
C8,-1.44,0.90,2.14,-1.44,0.90,2.14,0.00,0.03,-0.03,0.00
C9,-1.08,-0.49,2.54,-1.08,-0.49,2.54,0.26,0.10,-0.10,0.00
C10,0.05,-0.52,3.57,0.05,-0.52,3.57,0.86,-0.05,0.27,0.00
N11,1.34,0.02,3.05,1.28,0.03,2.99,-4.89,0.96,-3.73,0.26
C12,0.36,0.08,-0.34,0.36,0.08,-0.34,0.00,0.01,-0.01,0.00
C13,0.85,-0.43,-1.54,0.85,-0.43,-1.54,-0.01,0.00,-0.03,0.00
H14,2.61,-0.93,-3.62,2.61,-0.93,-3.62,0.01,0.01,0.01,0.00
H15,1.53,-2.33,-3.43,1.53,-2.33,-3.43,0.01,0.02,-0.01,0.00
H16,1.86,-1.68,-5.05,1.86,-1.68,-5.05,0.00,0.00,0.00,0.00
H17,-1.38,0.99,-3.66,-1.38,0.99,-3.66,0.01,0.00,0.02,0.00
H18,-2.22,1.90,-1.52,-2.22,1.90,-1.52,0.00,0.00,0.00,0.00
H19,-1.70,2.49,0.84,-1.70,2.49,0.84,0.01,-0.03,0.00,0.00
H20,-1.90,1.51,2.92,-1.90,1.51,2.92,0.00,0.00,0.01,0.00
H21,-1.96,-0.96,2.99,-1.96,-0.96,2.99,0.07,0.00,0.03,0.00
H22,-0.80,-1.08,1.67,-0.80,-1.08,1.67,-0.02,-0.01,-0.02,0.00
H23,0.24,-1.55,3.86,0.24,-1.55,3.86,-0.08,-0.03,0.03,0.00
H24,-0.28,0.01,4.47,-0.28,0.01,4.47,-0.03,-0.02,-0.03,0.00
H25,2.03,-0.01,3.67,2.03,-0.01,3.67,3.21,-0.03,3.18,0.00
H26,1.14,1.00,2.76,1.14,1.00,2.76,0.60,-0.95,0.37,0.00
H27,0.89,-0.15,0.58,0.89,-0.15,0.58,0.01,0.00,0.01,0.00
H28,1.72,-1.06,-1.53,1.72,-1.06,-1.53,0.01,-0.01,0.01,0.00

Sum of the work: 0.26 eV. Energy above the relaxed shape: 0.23 eV

## CS(=O)(=O)/C=N/C(=O)CB(O)O

atom,x (Å),y (Å),z (Å),x0 (Å),y0 (Å),z0 (Å),Fx (eV/Å),Fy (eV/Å),Fz (eV/Å),work (eV)
C1,2.78,1.60,-0.72,2.78,1.49,-0.70,-5.79,-6.01,3.18,0.36
S2,1.48,1.65,-1.89,1.63,1.66,-2.01,1.62,8.98,-0.98,0.23
O3,2.02,1.25,-3.09,2.19,1.13,-3.22,2.20,-1.74,-5.11,0.62
O4,0.96,3.10,-1.95,1.08,2.98,-1.99,0.57,-4.91,1.37,0.30
C5,0.43,0.41,-1.64,0.30,0.56,-1.56,-4.61,0.03,0.37,0.32
N6,0.50,-0.05,-0.46,0.27,0.01,-0.43,-3.92,-2.26,0.54,0.39
C7,-0.88,-0.89,-0.24,-0.79,-0.89,-0.14,5.93,-2.61,-1.96,0.17
O8,-0.97,-1.99,-0.72,-0.90,-1.93,-0.74,0.06,-0.16,-1.89,0.02
C9,-1.58,-0.60,0.86,-1.67,-0.48,1.00,-2.04,1.89,8.19,0.78
B10,-1.98,-1.69,2.21,-1.86,-1.65,2.08,4.15,-6.07,-11.34,0.86
O11,-2.28,-1.38,3.36,-2.15,-1.38,3.38,-2.13,-1.93,5.18,-0.09
O12,-1.76,-3.15,1.74,-1.78,-2.95,1.72,-0.04,3.58,-2.31,0.38
H13,3.51,2.20,-0.89,3.59,2.17,-0.95,4.59,4.29,-2.02,0.18
H14,2.18,2.00,0.13,2.31,1.77,0.23,1.26,-0.98,0.23,0.21
H15,3.18,0.48,-0.68,3.14,0.46,-0.67,-1.09,2.46,0.42,0.00
H16,-0.51,0.39,-2.41,-0.44,0.43,-2.36,2.42,-0.22,1.56,0.12
H17,-2.49,-0.19,0.75,-2.66,-0.31,0.57,-4.48,0.20,-1.86,0.54
H18,-1.44,0.37,1.33,-1.32,0.45,1.44,2.15,0.60,0.40,0.17
H19,-2.16,-0.51,3.52,-2.18,-0.45,3.58,0.31,4.21,1.35,0.16
H20,-1.51,-3.18,0.63,-1.57,-3.05,0.78,-1.15,0.65,4.68,0.43

Sum of the work: 6.15 eV. Energy above the relaxed shape: 6.59 eV